A distorted molecule, calculated positions (Å) and forces (eV/Å, ±0.009). Atoms in the order of the SMILES, hydrogens last

# CC(=O)N[SiH2]OCCl

Energy above the relaxed shape: 1.89 eV

C1: at (-1.29, -1.99, 1.59); force (1.82, 3.11, 0.80)
C2: at (-0.36, -0.89, 0.77); force (-2.29, -10.17, -0.44)
O3: at (0.26, -1.47, -0.14); force (0.58, 2.29, 0.16)
N4: at (-0.46, 0.31, 1.08); force (0.68, 6.70, 0.31)
Si5: at (0.57, 1.48, 0.23); force (0.99, -3.29, -3.02)
O6: at (0.21, 1.55, -1.47); force (-2.32, 3.54, 7.47)
C7: at (0.78, 0.83, -2.32); force (0.49, -3.51, -7.58)
Cl8: at (2.25, 1.59, -3.06); force (0.55, 0.46, -0.10)
H9: at (-1.11, -2.95, 1.16); force (0.22, -0.56, -0.11)
H10: at (-0.97, -1.88, 2.66); force (-0.36, -0.57, -0.79)
H11: at (-2.31, -1.70, 1.52); force (-0.65, 0.09, -0.08)
H12: at (-1.04, 0.66, 1.82); force (-0.20, -0.58, 0.04)
H13: at (1.95, 0.98, 0.40); force (-0.27, 0.17, -0.17)
H14: at (0.39, 2.68, 0.78); force (-0.75, 2.90, 1.21)
H15: at (0.03, 0.75, -3.25); force (1.68, -0.20, 1.63)
H16: at (1.15, -0.15, -2.09); force (-0.18, -0.37, 0.67)

Bond to hydrogen, length, relaxed length, force on H away from its neighbour:
C1–H9 1.07 1.08 0.59
C1–H10 1.12 1.09 -0.91
C1–H11 1.06 1.09 0.65
N4–H12 1.00 1.02 -0.06
Si5–H13 1.48 1.47 -0.33
Si5–H14 1.33 1.47 3.21
C7–H15 1.20 1.09 -2.30
C7–H16 1.07 1.08 0.42